**Reaction thermochemistry (calculated, gas phase, 298.15 K, machine-learned potential, ±0.9 kcal/mol)**

reaction                                                                           type                                ΔH (kcal/mol)  Gibbs energy of reaction (kcal/mol)
CC(=O)c1cc(C(C)(C)C)cc(C(N)=O)n1 + O → CC(=O)c1cc(C(C)(C)C)cc(C(=O)O)n1 + N        hydrolysis of the C(=O)-N bond      3.8            4.2
CC(=O)c1cc(C(C)(C)C)cc(C(N)=O)n1 + O → CC(C)(C)c1cc(C(N)=O)nc(C(C)(O)O)c1          hydration of the carbonyl group     -3.4           8.3
CC(=O)c1cc(C(C)(C)C)cc(C(N)=O)n1 + C → CC + CC(C)(C)c1cc(C=O)nc(C(N)=O)c1          exchange of groups with methane     9.8            9.0
CC(=O)c1cc(C(C)(C)C)cc(C(N)=O)n1 + C → CC(=O)c1cc(C)cc(C(N)=O)n1 + CC(C)C          exchange of groups with methane     3.7            0.7
CC(=O)c1cc(C(C)(C)C)cc(C(N)=O)n1 + CN → CN=C(C)c1cc(C(C)(C)C)cc(C(N)=O)n1 + O      imine formation with methylamine    -1.2           -0.3
CC(=O)c1cc(C(C)(C)C)cc(C(N)=O)n1 + ClCl → CC(=O)c1cc(C(C)(C)CCl)cc(C(N)=O)n1 + Cl  chlorination of a saturated carbon  -28.1          -27.2
CC(=O)c1cc(C(C)(C)C)cc(C(N)=O)n1 + ClCl → CC(=O)c1nc(C(N)=O)cc(C(C)(C)C)c1Cl + Cl  chlorination of the aromatic ring   -18.8          -18.2
CC(=O)c1cc(C(C)(C)C)cc(C(N)=O)n1 + [H][H] → CC(O)c1cc(C(C)(C)C)cc(C(N)=O)n1        hydrogenation of the C=O bond       -13.6          -4.6